Conformers of CCO[C@@]12CCCN[C@@H]1CCNC2, calculated (isolated molecules, atoms numbered as in the SMILES, hydrogens last, ±0.004 eV)

| conformer | shape | energy above the lowest (eV) |
| --- | --- | --- |
| 1 | C1-C2-O3-C4 -172°; C2-O3-C4-C5 78°; O3 on C4 equatorial; C13 on C4 axial; C10 on C9 equatorial; O3 on C4 axial; C5 on C4 equatorial; N8 on C9 axial | 0.000 |
| 2 | C1-C2-O3-C4 -168°; C2-O3-C4-C5 -54°; O3 on C4 equatorial; C13 on C4 axial; C10 on C9 equatorial; O3 on C4 axial; C5 on C4 equatorial; N8 on C9 axial | 0.046 |
| 3 | C1-C2-O3-C4 73°; C2-O3-C4-C5 36°; O3 on C4 equatorial; C13 on C4 axial; C10 on C9 equatorial; O3 on C4 axial; C5 on C4 equatorial; N8 on C9 axial | 0.136 |
| 4 | C1-C2-O3-C4 -72°; C2-O3-C4-C5 -31°; O3 on C4 equatorial; C13 on C4 axial; C10 on C9 equatorial; O3 on C4 axial; C5 on C4 equatorial; N8 on C9 axial | 0.160 |